Calculated enthalpies of isomers (isolated molecules, 298.15 K, ±3 kJ/mol)

C12H9FN4O4S

isomer: ΔH relative to the lowest isomer listed (kJ/mol)
O=[N+]([O-])c1nc(/C=N/c2ccccn2)ccc1S(=O)(=O)CF: 230
NS(=O)(=O)c1onc(F)c1C(=O)Nc1ccc2c[nH]cc2c1: 0

C8H8ClNO

CC(=O)Nc1ccc(Cl)cc1: 6
CC(=O)Nc1cccc(Cl)c1: 5
CC(=O)Nc1ccccc1Cl: 0